## Conformers (computed, isolated molecules, atoms numbered as in the SMILES, hydrogens last, ±0.1 kcal/mol)

### CP(C)/C=C/C=C\C=C\P(C)C

conformer,shape,relative energy (kcal/mol)
1,C1-P2-C4-C5 -21°; C4-C5-C6-C7 -179°; C6-C7-C8-C9 179°; C8-C9-P10-C11 128°,0.00
2,C1-P2-C4-C5 131°; C4-C5-C6-C7 -180°; C6-C7-C8-C9 180°; C8-C9-P10-C11 130°,0.02
3,C1-P2-C4-C5 -46°; C4-C5-C6-C7 179°; C6-C7-C8-C9 -180°; C8-C9-P10-C11 131°,2.74
4,C1-P2-C4-C5 20°; C4-C5-C6-C7 40°; C6-C7-C8-C9 -173°; C8-C9-P10-C11 -123°,3.07

### CP(C)\C=C/C=C/C=C/P(C)C

conformer,shape,relative energy (kcal/mol)
1,C1-P2-C4-C5 128°; C4-C5-C6-C7 -180°; C6-C7-C8-C9 -180°; C8-C9-P10-C11 131°,0.00
2,C1-P2-C4-C5 127°; C4-C5-C6-C7 -179°; C6-C7-C8-C9 180°; C8-C9-P10-C11 21°,0.09
3,C1-P2-C4-C5 -125°; C4-C5-C6-C7 179°; C6-C7-C8-C9 180°; C8-C9-P10-C11 -122°,0.10
4,C1-P2-C4-C5 -85°; C4-C5-C6-C7 175°; C6-C7-C8-C9 180°; C8-C9-P10-C11 -20°,0.67

### CP(C)\C=C/C=C/C=C\P(C)C

conformer,shape,relative energy (kcal/mol)
1,C1-P2-C4-C5 -129°; C4-C5-C6-C7 180°; C6-C7-C8-C9 -180°; C8-C9-P10-C11 129°,0.00
2,C1-P2-C4-C5 -155°; C4-C5-C6-C7 -35°; C6-C7-C8-C9 -175°; C8-C9-P10-C11 -173°,3.07
3,C1-P2-C4-C5 -160°; C4-C5-C6-C7 -32°; C6-C7-C8-C9 -179°; C8-C9-P10-C11 179°,4.13
4,C1-P2-C4-C5 -84°; C4-C5-C6-C7 175°; C6-C7-C8-C9 180°; C8-C9-P10-C11 -52°,5.22

### O=C(c1ccnnn1)[C@]1(CS[C@H]2CCCN2)CCNCSC1

conformer,shape,relative energy (kcal/mol)
1,O1-C2-C3-C4 15°; O1-C2-C9-C10 111°; C2-C9-C10-S11 -64°; C9-C10-S11-C12 101°; C10-S11-C12-C13 166°,0.00
2,O1-C2-C3-C4 34°; O1-C2-C9-C10 -23°; C2-C9-C10-S11 -73°; C9-C10-S11-C12 137°; C10-S11-C12-C13 174°; hydrogen bond N16-H···O1 2.20 Å,0.69
3,O1-C2-C3-C4 2°; O1-C2-C9-C10 -132°; C2-C9-C10-S11 78°; C9-C10-S11-C12 -91°; C10-S11-C12-C13 -61°,1.21
4,O1-C2-C3-C4 -29°; O1-C2-C9-C10 143°; C2-C9-C10-S11 -58°; C9-C10-S11-C12 167°; C10-S11-C12-C13 -62°,1.47
5,O1-C2-C3-C4 -8°; O1-C2-C9-C10 -119°; C2-C9-C10-S11 78°; C9-C10-S11-C12 -58°; C10-S11-C12-C13 -168°,2.97

### O=C[C@H]1C[C@H]1/C=C/c1cccs1

conformer,shape,relative energy (kcal/mol)
1,O1-C2-C3-C4 -18°; C4-C5-C6-C7 -149°; C6-C7-C8-C9 9°,0.00
2,O1-C2-C3-C4 -17°; C4-C5-C6-C7 -150°; C6-C7-C8-C9 -9°,0.08
3,O1-C2-C3-C4 146°; C4-C5-C6-C7 -27°; C6-C7-C8-C9 178°,0.49
4,O1-C2-C3-C4 152°; C4-C5-C6-C7 115°; C6-C7-C8-C9 178°,1.39
5,O1-C2-C3-C4 151°; C4-C5-C6-C7 115°; C6-C7-C8-C9 10°,2.79

### CO[C@H]1C(=O)NC(=O)[C@H]1S(C)(=O)=O

conformer,shape,relative energy (kcal/mol)
1,C1-O2-C3-C4 86°; C7-C9-S10-C11 45°,0.00
2,C1-O2-C3-C4 155°; C7-C9-S10-C11 -61°,0.42
3,C1-O2-C3-C4 85°; C7-C9-S10-C11 -70°,1.15
4,C1-O2-C3-C4 75°; C7-C9-S10-C11 -176°,1.56
5,C1-O2-C3-C4 156°; C7-C9-S10-C11 69°,1.95